Bond dissociation enthalpy by substituent, calculated (gas phase, 298.15 K, machine-learned potential, ±0.5 kcal/mol)

substituent: molecule; product; bond dissociation enthalpy (kcal/mol)
H: 3-acetoxypyridine, CC(=O)Oc1cccnc1; CC(=O)Oc1[c]nccc1 + [H]; 107.8
aminomethyl: CC(=O)Oc1cncc(CN)c1; CC(=O)Oc1[c]ncc(CN)c1 + [H]; 107.9
ethyl: CCc1cncc(OC(C)=O)c1; CCc1cn[c]c(OC(C)=O)c1 + [H]; 107.9
methoxycarbonyl: COC(=O)c1cncc(OC(C)=O)c1; COC(=O)c1cn[c]c(OC(C)=O)c1 + [H]; 108.0
carboxy: CC(=O)Oc1cncc(C(=O)O)c1; CC(=O)Oc1[c]ncc(C(=O)O)c1 + [H]; 108.1
isopropyl: CC(=O)Oc1cncc(C(C)C)c1; CC(=O)Oc1[c]ncc(C(C)C)c1 + [H]; 108.1
cyclopropyl: CC(=O)Oc1cncc(C2CC2)c1; CC(=O)Oc1[c]ncc(C2CC2)c1 + [H]; 108.1
acetyl: CC(=O)Oc1cncc(C(C)=O)c1; CC(=O)Oc1[c]ncc(C(C)=O)c1 + [H]; 108.1
vinyl: C=Cc1cncc(OC(C)=O)c1; C=Cc1cn[c]c(OC(C)=O)c1 + [H]; 108.1
formyl: CC(=O)Oc1cncc(C=O)c1; CC(=O)Oc1[c]ncc(C=O)c1 + [H]; 108.1
benzyl: CC(=O)Oc1cncc(Cc2ccccc2)c1; CC(=O)Oc1[c]ncc(Cc2ccccc2)c1 + [H]; 108.1
trifluoromethyl: CC(=O)Oc1cncc(C(F)(F)F)c1; CC(=O)Oc1[c]ncc(C(F)(F)F)c1 + [H]; 108.2
carbamoyl: CC(=O)Oc1cncc(C(N)=O)c1; CC(=O)Oc1[c]ncc(C(N)=O)c1 + [H]; 108.2
ethynyl: C#Cc1cncc(OC(C)=O)c1; C#Cc1cn[c]c(OC(C)=O)c1 + [H]; 108.2
methyl: CC(=O)Oc1cncc(C)c1; CC(=O)Oc1[c]ncc(C)c1 + [H]; 108.3
methylthio: CSc1cncc(OC(C)=O)c1; CSc1cn[c]c(OC(C)=O)c1 + [H]; 108.3
hydroxymethyl: CC(=O)Oc1cncc(CO)c1; CC(=O)Oc1[c]ncc(CO)c1 + [H]; 108.3
phenyl: CC(=O)Oc1cncc(-c2ccccc2)c1; CC(=O)Oc1[c]ncc(-c2ccccc2)c1 + [H]; 108.3
tert-butyl: CC(=O)Oc1cncc(C(C)(C)C)c1; CC(=O)Oc1[c]ncc(C(C)(C)C)c1 + [H]; 108.4
methylsulfonyl: CC(=O)Oc1cncc(S(C)(=O)=O)c1; CC(=O)Oc1[c]ncc(S(C)(=O)=O)c1 + [H]; 108.5
bromo: CC(=O)Oc1cncc(Br)c1; CC(=O)Oc1[c]ncc(Br)c1 + [H]; 108.6
mercapto: CC(=O)Oc1cncc(S)c1; CC(=O)Oc1[c]ncc(S)c1 + [H]; 108.6
cyano: CC(=O)Oc1cncc(C#N)c1; CC(=O)Oc1[c]ncc(C#N)c1 + [H]; 108.7
acetoxy: CC(=O)Oc1cncc(OC(C)=O)c1; CC(=O)Oc1[c]ncc(OC(C)=O)c1 + [H]; 108.8
nitro: CC(=O)Oc1cncc([N+](=O)[O-])c1; CC(=O)Oc1[c]ncc([N+](=O)[O-])c1 + [H]; 108.9
hydroxy: CC(=O)Oc1cncc(O)c1; CC(=O)Oc1[c]ncc(O)c1 + [H]; 108.9
fluoro: CC(=O)Oc1cncc(F)c1; CC(=O)Oc1[c]ncc(F)c1 + [H]; 108.9
chloro: CC(=O)Oc1cncc(Cl)c1; CC(=O)Oc1[c]ncc(Cl)c1 + [H]; 108.9
dimethylamino: CC(=O)Oc1cncc(N(C)C)c1; CC(=O)Oc1[c]ncc(N(C)C)c1 + [H]; 109.0
methoxy: COc1cncc(OC(C)=O)c1; COc1cn[c]c(OC(C)=O)c1 + [H]; 109.0
amino: CC(=O)Oc1cncc(N)c1; CC(=O)Oc1[c]ncc(N)c1 + [H]; 109.0
acetamido: CC(=O)Nc1cncc(OC(C)=O)c1; CC(=O)Nc1cn[c]c(OC(C)=O)c1 + [H]; 109.1